Tautomeric equilibria, computed (gas phase, 298.15 K, machine-learned potential, ±0.4 kcal/mol):

tautomer A: tautomer B, ΔH (A to B) (kcal/mol), ΔG (A to B) (kcal/mol), B at equilibrium (%)
C=CC(C)N=CC: C=CNC(C)C=C, 5.6, 6.1, <1
C=CC(N=CC)C(=C)C: C=CNC(C=C)C(=C)C, 5.5, 6.6, <1
CC=NC(=CC)C(C)=O: C=CNC(C=C)C(C)=O, 9.9, 10.9, <1
C=CC(N=CC)C(C)=O: C=CNC(C=C)C(C)=O, 3.6, 4.6, <1
C=CC(N=CC)C(=C)O: C=CNC(C=C)C(C)=O, -6.9, -6.6, >99
C=CNC(=CC)C(C)=O: C=CNC(C=C)C(C)=O, 7.1, 7.2, <1
C=CC(N=CC)C(C)C: C=CNC(C=C)C(C)C, 6.6, 7.2, <1
C=CC(N=CC)C(F)F: C=CNC(C=C)C(F)F, 6.4, 7.3, <1
C=CC(N=CC)C1CC1: C=CNC(C=C)C1CC1, 5.7, 6.0, <1
C=CC(N=CC)C1CO1: C=CNC(C=C)C1CO1, 5.2, 6.5, <1
C=CC(CC)N=CC: C=CNC(C=C)CC, 6.2, 6.7, <1